Bond strengths of CCOC1CCCC1S, calculated (isolated molecules, 298.15 K, machine-learned potential, ±0.02 eV)

bond,radicals formed,bond dissociation enthalpy (eV)
C-C,methyl radical ([CH3]) + [CH2]OC1CCCC1S,3.767
C-O,ethyl radical ([CH2]C) + [O]C1CCCC1S,3.695
C-O,CC[O] + SC1[CH]CCC1,3.658
C-S,CCOC1[CH]CCC1 + sulfanyl radical ([SH]),3.161
C-H,[CH2]COC1CCCC1S + hydrogen atom ([H]),4.450
C-H,C[CH]OC1CCCC1S + hydrogen atom ([H]),4.119
C-H,CCO[C]1CCCC1S + hydrogen atom ([H]),4.006
C-H,CCOC1[CH]CCC1S + hydrogen atom ([H]),4.243
C-H,CCOC1C[CH]CC1S + hydrogen atom ([H]),4.184
C-H,CCOC1CC[CH]C1S + hydrogen atom ([H]),4.189
C-H,CCOC1CCC[C]1S + hydrogen atom ([H]),3.936
S-H,CCOC1CCCC1[S] + hydrogen atom ([H]),3.789